Bond lengths and angles (calculated, gas phase, atoms numbered as in the SMILES, hydrogens last)

C[C@@H]1CS[C@@H]([N+](=O)[O-])Cc2cc([N+](=O)[O-])c(OC#N)nc21:

| bond | length (Å) |
| --- | --- |
| C1-C2 | 1.523 |
| C2-C3 | 1.540 |
| C3-S4 | 1.810 |
| S4-C5 | 1.793 |
| C5-N6 | 1.511 |
| N6=O7 | 1.223 |
| N6-O8 | 1.217 |
| C5-C9 | 1.541 |
| C9-C10 | 1.500 |
| C10:C11 | 1.385 |
| C11:C12 | 1.387 |
| C12-N13 | 1.462 |
| N13=O14 | 1.218 |
| N13-O15 | 1.223 |
| C12:C16 | 1.390 |
| C16-O17 | 1.379 |
| O17-C18 | 1.304 |
| C18#N19 | 1.158 |
| C16:N20 | 1.309 |
| N20:C21 | 1.334 |
| C21-C2 | 1.504 |
| C21:C10 | 1.403 |
| C1-H22 | 1.089 |
| C1-H23 | 1.088 |
| C1-H24 | 1.088 |
| C2-H25 | 1.091 |
| C3-H26 | 1.088 |
| C3-H27 | 1.092 |
| C5-H28 | 1.087 |
| C9-H29 | 1.088 |
| C9-H30 | 1.089 |
| C11-H31 | 1.081 |

| angle | value (degrees) |
| --- | --- |
| C1-C2-C3 | 109.5 |
| C1-C2-C21 | 113.2 |
| C3-C2-C21 | 111.1 |
| C2-C3-S4 | 117.4 |
| C3-S4-C5 | 104.5 |
| S4-C5-N6 | 109.7 |
| S4-C5-C9 | 117.7 |
| N6-C5-C9 | 108.9 |
| C5-N6-O7 | 116.8 |
| C5-N6-O8 | 117.4 |
| O7-N6-O8 | 125.7 |
| C5-C9-C10 | 113.1 |
| C9-C10-C11 | 121.9 |
| C9-C10-C21 | 120.4 |

O=S(=O)(Nc1ccccc1)c1cnoc1:

| bond | length (Å) |
| --- | --- |
| O1=S2 | 1.423 |
| S2=O3 | 1.421 |
| S2-N4 | 1.645 |
| N4-C5 | 1.426 |
| C5:C6 | 1.392 |
| C6:C7 | 1.390 |
| C7:C8 | 1.390 |
| C8:C9 | 1.391 |
| C9:C10 | 1.390 |
| S2-C11 | 1.738 |
| C11:C12 | 1.424 |
| C12:N13 | 1.304 |
| N13:O14 | 1.400 |
| O14:C15 | 1.332 |
| C10:C5 | 1.392 |
| C15:C11 | 1.356 |
| N4-H16 | 1.011 |
| C6-H17 | 1.083 |
| C7-H18 | 1.080 |
| C8-H19 | 1.080 |
| C9-H20 | 1.081 |
| C10-H21 | 1.079 |
| C12-H22 | 1.077 |
| C15-H23 | 1.075 |

| angle | value (degrees) |
| --- | --- |
| O1-S2-O3 | 122.7 |
| O1-S2-N4 | 105.6 |
| O1-S2-C11 | 107.4 |
| O3-S2-N4 | 107.5 |
| O3-S2-C11 | 107.1 |
| N4-S2-C11 | 105.3 |
| S2-N4-C5 | 119.5 |
| N4-C5-C6 | 119.6 |
| N4-C5-C10 | 120.1 |
| C6-C5-C10 | 120.4 |
| C5-C6-C7 | 119.9 |
| C6-C7-C8 | 120.1 |
| C7-C8-C9 | 119.7 |
| C8-C9-C10 | 120.6 |

CCCOc1cccc(C(=O)OC)c1:

| bond | length (Å) |
| --- | --- |
| C1-C2 | 1.521 |
| C2-C3 | 1.511 |
| C3-O4 | 1.423 |
| O4-C5 | 1.356 |
| C5:C6 | 1.398 |
| C6:C7 | 1.384 |
| C7:C8 | 1.393 |
| C8:C9 | 1.389 |
| C9-C10 | 1.487 |
| C10=O11 | 1.207 |
| C10-O12 | 1.342 |
| O12-C13 | 1.431 |
| C9:C14 | 1.398 |
| C14:C5 | 1.389 |
| C1-H15 | 1.091 |
| C1-H16 | 1.088 |
| C1-H17 | 1.089 |
| C2-H18 | 1.092 |
| C2-H19 | 1.091 |
| C3-H20 | 1.095 |
| C3-H21 | 1.093 |
| C6-H22 | 1.081 |
| C7-H23 | 1.081 |
| C8-H24 | 1.078 |
| C13-H25 | 1.087 |
| C13-H26 | 1.084 |
| C13-H27 | 1.087 |
| C14-H28 | 1.078 |

| angle | value (degrees) |
| --- | --- |
| C1-C2-C3 | 112.8 |
| C2-C3-O4 | 107.7 |
| C3-O4-C5 | 117.3 |
| O4-C5-C6 | 115.8 |
| O4-C5-C14 | 124.4 |
| C6-C5-C14 | 119.8 |
| C5-C6-C7 | 120.1 |
| C6-C7-C8 | 120.6 |
| C7-C8-C9 | 118.9 |
| C8-C9-C10 | 122.1 |
| C8-C9-C14 | 121.1 |
| C10-C9-C14 | 116.8 |
| C9-C10-O11 | 124.3 |
| C9-C10-O12 | 112.6 |

CN(C)c1ccc(-c2ccccc2)o1:

| bond | length (Å) |
| --- | --- |
| C1-N2 | 1.456 |
| N2-C3 | 1.448 |
| N2-C4 | 1.379 |
| C4:C5 | 1.364 |
| C5:C6 | 1.432 |
| C6:C7 | 1.359 |
| C7-C8 | 1.452 |
| C8:C9 | 1.400 |
| C9:C10 | 1.386 |
| C10:C11 | 1.393 |
| C11:C12 | 1.390 |
| C12:C13 | 1.390 |
| C7:O14 | 1.377 |
| O14:C4 | 1.355 |
| C13:C8 | 1.398 |
| C1-H15 | 1.088 |
| C1-H16 | 1.085 |
| C1-H17 | 1.097 |
| C3-H18 | 1.098 |
| C3-H19 | 1.088 |
| C3-H20 | 1.087 |
| C5-H21 | 1.074 |
| C6-H22 | 1.076 |
| C9-H23 | 1.081 |
| C10-H24 | 1.081 |
| C11-H25 | 1.081 |
| C12-H26 | 1.081 |
| C13-H27 | 1.080 |

| angle | value (degrees) |
| --- | --- |
| C1-N2-C3 | 113.5 |
| C1-N2-C4 | 115.4 |
| C3-N2-C4 | 113.1 |
| N2-C4-C5 | 133.1 |
| N2-C4-O14 | 116.1 |
| C5-C4-O14 | 110.7 |
| C4-C5-C6 | 105.6 |
| C5-C6-C7 | 107.2 |
| C6-C7-C8 | 134.0 |
| C6-C7-O14 | 109.2 |
| C8-C7-O14 | 116.8 |
| C7-C8-C9 | 120.2 |
| C7-C8-C13 | 121.0 |
| C9-C8-C13 | 118.8 |